## Conformers, calculated (gas phase, atoms numbered as in the SMILES, hydrogens last, ±0.004 eV)

### CNC[C@H](C)c1ccc(O[C@H]2CCCOC2)cc1

conformer	shape	ΔE (eV)
1	C1-N2-C3-C4 -176°; N2-C3-C4-C5 -175°; C3-C4-C6-C7 67°; C8-C9-O10-C11 -180°; C9-O10-C11-C12 81°; O10 on C11 equatorial	0.000
2	C1-N2-C3-C4 -176°; N2-C3-C4-C5 -175°; C3-C4-C6-C7 65°; C8-C9-O10-C11 -2°; C9-O10-C11-C12 161°; O10 on C11 equatorial	0.002
3	C1-N2-C3-C4 -74°; N2-C3-C4-C5 -57°; C3-C4-C6-C7 -107°; C8-C9-O10-C11 174°; C9-O10-C11-C12 166°; O10 on C11 axial	0.111
4	C1-N2-C3-C4 -78°; N2-C3-C4-C5 -171°; C3-C4-C6-C7 -118°; C8-C9-O10-C11 -1°; C9-O10-C11-C12 160°; O10 on C11 equatorial	0.124
5	C1-N2-C3-C4 104°; N2-C3-C4-C5 -57°; C3-C4-C6-C7 -113°; C8-C9-O10-C11 1°; C9-O10-C11-C12 79°; O10 on C11 equatorial	0.132

### CNC[C@H](C)c1ccc(O[C@@H]2CCCOC2)cc1

conformer	shape	ΔE (eV)
1	C1-N2-C3-C4 63°; N2-C3-C4-C5 179°; C3-C4-C6-C7 63°; C8-C9-O10-C11 -179°; C9-O10-C11-C12 -161°; O10 on C11 equatorial	0.000
2	C1-N2-C3-C4 -75°; N2-C3-C4-C5 -56°; C3-C4-C6-C7 -112°; C8-C9-O10-C11 -2°; C9-O10-C11-C12 -81°; O10 on C11 equatorial	0.042
3	C1-N2-C3-C4 -76°; N2-C3-C4-C5 -59°; C3-C4-C6-C7 66°; C8-C9-O10-C11 1°; C9-O10-C11-C12 -161°; O10 on C11 equatorial	0.042
4	C1-N2-C3-C4 -76°; N2-C3-C4-C5 -59°; C3-C4-C6-C7 63°; C8-C9-O10-C11 -10°; C9-O10-C11-C12 -75°; O10 on C11 equatorial	0.047
5	C1-N2-C3-C4 -95°; N2-C3-C4-C5 -173°; C3-C4-C6-C7 -106°; C8-C9-O10-C11 172°; C9-O10-C11-C12 -75°; O10 on C11 equatorial	0.061